Conformers of COCCSSCc1ccc(C(F)(F)F)cc1, calculated (isolated molecules, atoms numbered as in the SMILES, hydrogens last, from a machine-learned potential, ±0.1 kcal/mol)

conformer: shape | ΔE (kcal/mol)
- 1: C1-O2-C3-C4 178°; O2-C3-C4-S5 177°; C3-C4-S5-S6 79°; C4-S5-S6-C7 -107°; S5-S6-C7-C8 69° | 0.00
- 2: C1-O2-C3-C4 177°; O2-C3-C4-S5 -67°; C3-C4-S5-S6 -66°; C4-S5-S6-C7 -91°; S5-S6-C7-C8 61° | 0.12
- 3: C1-O2-C3-C4 -79°; O2-C3-C4-S5 -177°; C3-C4-S5-S6 -67°; C4-S5-S6-C7 -90°; S5-S6-C7-C8 62° | 0.18
- 4: C1-O2-C3-C4 -179°; O2-C3-C4-S5 -66°; C3-C4-S5-S6 177°; C4-S5-S6-C7 -92°; S5-S6-C7-C8 58° | 0.36
- 5: C1-O2-C3-C4 71°; O2-C3-C4-S5 66°; C3-C4-S5-S6 -92°; C4-S5-S6-C7 91°; S5-S6-C7-C8 49° | 0.82